Bonds broken and formed (computed, isolated molecules, 298.15 K, bond dissociation enthalpies in kJ/mol, ±2 kJ/mol)

C=Cc1ccoc1 + ClCl -> Cl + C=Cc1coc(Cl)c1: ΔH -111.1 kJ/mol
  broken: H-C in C=Cc1ccoc1 501.1, Cl-Cl in ClCl 242.0
  formed: H-Cl in Cl 431.1, C-Cl in C=Cc1coc(Cl)c1 423.1